Electron affinities of radicals, calculated (isolated molecules, 298.15 K, machine-learned potential, ±0.6 kcal/mol)

{"radical": "CC(=O)Nc1ccnc(C[NH])n1", "anion": "CC(=O)Nc1ccnc(C[NH-])n1", "electron_affinity_kcal_per_mol": 25.9}
{"radical": "[CH2]C(=O)Nc1nccc(NC(C)=O)n1", "anion": "[CH2-]C(=O)Nc1nccc(NC(C)=O)n1", "electron_affinity_kcal_per_mol": 48.1}
{"radical": "[CH2]C(=O)Nc1ccnc(CN)n1", "anion": "[CH2-]C(=O)Nc1ccnc(CN)n1", "electron_affinity_kcal_per_mol": 55.2}
{"radical": "[CH2]C(=O)Oc1nccc(NC(C)=O)n1", "anion": "[CH2-]C(=O)Oc1nccc(NC(C)=O)n1", "electron_affinity_kcal_per_mol": 56.5}
{"radical": "[CH2]C(=O)Nc1ccnc(OC(C)=O)n1", "anion": "[CH2-]C(=O)Nc1ccnc(OC(C)=O)n1", "electron_affinity_kcal_per_mol": 58.1}
{"radical": "[CH2]C(=O)Nc1ccnc(F)n1", "anion": "[CH2-]C(=O)Nc1ccnc(F)n1", "electron_affinity_kcal_per_mol": 58.5}
{"radical": "[CH2]C(=O)Nc1ccnc(NC(C)=O)n1", "anion": "[CH2-]C(=O)Nc1ccnc(NC(C)=O)n1", "electron_affinity_kcal_per_mol": 58.8}
{"radical": "CC(=O)[N]c1nccc(NC(C)=O)n1", "anion": "CC(=O)[N-]c1nccc(NC(C)=O)n1", "electron_affinity_kcal_per_mol": 73.7}
{"radical": "CC(=O)[N]c1ccnc(CN)n1", "anion": "CC(=O)[N-]c1ccnc(CN)n1", "electron_affinity_kcal_per_mol": 80.6}
{"radical": "CC(=O)[N]c1ccnc(NC(C)=O)n1", "anion": "CC(=O)[N-]c1ccnc(NC(C)=O)n1", "electron_affinity_kcal_per_mol": 85.3}
{"radical": "CC(=O)[N]c1ccnc(F)n1", "anion": "CC(=O)[N-]c1ccnc(F)n1", "electron_affinity_kcal_per_mol": 85.5}
{"radical": "CC(=O)[N]c1ccnc(OC(C)=O)n1", "anion": "CC(=O)[N-]c1ccnc(OC(C)=O)n1", "electron_affinity_kcal_per_mol": 85.6}